# Computed conformers (isolated molecules, atoms numbered as in the SMILES, hydrogens last, ±0.4 kJ/mol)

## FC(F)Cc1nnnn1CC(F)(F)Br

conformer,shape,relative energy (kJ/mol)
1,F1-C2-C4-C5 -180°; C2-C4-C5-N6 89°; N8-N9-C10-C11 93°; N9-C10-C11-F12 59°,0.00
2,F1-C2-C4-C5 -63°; C2-C4-C5-N6 -89°; N8-N9-C10-C11 -97°; N9-C10-C11-F12 -62°,0.94
3,F1-C2-C4-C5 -180°; C2-C4-C5-N6 90°; N8-N9-C10-C11 79°; N9-C10-C11-F12 178°,1.77
4,F1-C2-C4-C5 55°; C2-C4-C5-N6 -99°; N8-N9-C10-C11 -97°; N9-C10-C11-F12 -63°,6.41

## CC#C[C@H](CO)CC(C)=O

conformer,shape,relative energy (kJ/mol)
1,C3-C4-C5-O6 -173°; C4-C5-O6-H17 80°; C3-C4-C7-C8 71°; C4-C7-C8-C9 -99°; hydrogen bond O6-H···O10 2.09 Å,0.00
2,C3-C4-C5-O6 -60°; C4-C5-O6-H17 59°; C3-C4-C7-C8 -167°; C4-C7-C8-C9 -170°,1.52
3,C3-C4-C5-O6 -60°; C4-C5-O6-H17 59°; C3-C4-C7-C8 -62°; C4-C7-C8-C9 116°,6.64
4,C3-C4-C5-O6 150°; C4-C5-O6-H17 47°; C3-C4-C7-C8 -172°; C4-C7-C8-C9 173°; hydrogen bond O6-H···O10 1.86 Å,7.99
5,C3-C4-C5-O6 -75°; C4-C5-O6-H17 -79°; C3-C4-C7-C8 177°; C4-C7-C8-C9 97°; hydrogen bond O6-H···O10 2.09 Å,9.49

## N#Cc1ccc(CC(=O)NCCO)cc1

conformer,shape,relative energy (kJ/mol)
1,C5-C6-C7-C8 -122°; C6-C7-C8-O9 -84°; C7-C8-N10-C11 -171°; C8-N10-C11-C12 -70°; N10-C11-C12-O13 84°; hydrogen bond O13-H···O9 1.87 Å,0.00
2,C5-C6-C7-C8 -123°; C6-C7-C8-O9 -76°; C7-C8-N10-C11 179°; C8-N10-C11-C12 64°; N10-C11-C12-O13 -87°; hydrogen bond O13-H···O9 1.87 Å,0.05
3,C5-C6-C7-C8 54°; C6-C7-C8-O9 -83°; C7-C8-N10-C11 179°; C8-N10-C11-C12 64°; N10-C11-C12-O13 -87°; hydrogen bond O13-H···O9 1.87 Å,0.13
4,C5-C6-C7-C8 -115°; C6-C7-C8-O9 -77°; C7-C8-N10-C11 -173°; C8-N10-C11-C12 115°; N10-C11-C12-O13 59°,0.72
5,C5-C6-C7-C8 58°; C6-C7-C8-O9 -74°; C7-C8-N10-C11 177°; C8-N10-C11-C12 -97°; N10-C11-C12-O13 -61°,1.99